**Conformers of CC(=O)Nc1ccc(F)nn1 (computed, gas phase, atoms numbered as in the SMILES, hydrogens last, ±0.1 kcal/mol)**

conformer: shape | energy above the lowest (kcal/mol)
- 1: C1-C2-N4-C5 -177°; C2-N4-C5-C6 -1° | 0.00
- 2: C1-C2-N4-C5 1°; C2-N4-C5-C6 180° | 5.12
- 3: C1-C2-N4-C5 1°; C2-N4-C5-C6 -1° | 6.41